Tautomeric equilibria, calculated (gas phase, 298.15 K, from a machine-learned potential, ±1.7 kJ/mol)

| tautomer A | tautomer B | ΔH (A to B) (kJ/mol) | ΔG (A to B) (kJ/mol) |
| --- | --- | --- | --- |
| O=CC1CCCCO1 | OC=C1CCCCO1 | 20.5 | 22.6 |
| O=[N+]([O-])C1CCCCO1 | [O-][N+](O)=C1CCCCO1 | 60.7 | 58.5 |
| C#CC1CC(C=O)CO1 | C#CC1CC(=CO)CO1 | 35.3 | 35.2 |
| C=CC1CC(C=O)CO1 | C=CC1CC(=CO)CO1 | 33.6 | 32.8 |